Reaction enthalpies from bond strengths (calculated, isolated molecules, 298.15 K, bond dissociation enthalpies in kcal/mol, machine-learned potential, ±0.5 kcal/mol):

COC1CCCS1 + Cl -> COC1CC(Cl)CS1 + [H][H]; broken C-H in COC1CCCS1 98.6, Cl-H in Cl 103.0; formed C-Cl in COC1CC(Cl)CS1 83.5, H-H in [H][H] 104.1; ΔH 201.6 - 187.6 = 14.0 kcal/mol